# Reaction enthalpies from bond strengths (computed, gas phase, 298.15 K, bond dissociation enthalpies in kJ/mol, machine-learned potential, ±2 kJ/mol)

C=CCC=COCB(O)O + N (ammonia) → C=CCN + C=COCB(O)O: ΔH 42.0 kJ/mol
  broken: C-C in C=CCC=COCB(O)O 369.9, N-H in N (ammonia) 448.6
  formed: C-N in C=CCN 297.2, C-H in C=COCB(O)O 479.3

C=CCCOC=C + CCl (chloromethane) → C=CC (propene) + C=COCCCl: ΔH -4.0 kJ/mol
  broken: C-C in C=CCCOC=C 423.0, C-Cl in CCl (chloromethane) 349.7
  formed: C-C in C=CC (propene) 423.0, C-Cl in C=COCCCl 353.7

C=CCCOC=Cc1ccc(C)cc1 + ClCl (chlorine) → Cc1ccc(C=COCCCl)cc1 + C=CCl (vinyl chloride): ΔH -84.4 kJ/mol
  broken: C-C in C=CCCOC=Cc1ccc(C)cc1 423.1, Cl-Cl in ClCl (chlorine) 242.0
  formed: C-Cl in Cc1ccc(C=COCCCl)cc1 353.5, C-Cl in C=CCl (vinyl chloride) 396.0

C=CCOC=CC(F)F + Br (hydrogen bromide) → FC(F)C=CBr + C=CCO (allyl alcohol): ΔH 17.2 kJ/mol
  broken: C-O in C=CCOC=CC(F)F 427.4, Br-H in Br (hydrogen bromide) 364.7
  formed: C-Br in FC(F)C=CBr 332.9, O-H in C=CCO (allyl alcohol) 442.0